## Bonds broken and formed, computed (isolated molecules, 298.15 K, bond dissociation enthalpies in kJ/mol, ±2 kJ/mol)

C=C(C)CC(O)(C#N)[N+](=O)[O-] + methane (C) -> ethane (CC) + C=CCC(O)(C#N)[N+](=O)[O-]: ΔH 23.4 kJ/mol
  broken: C-C in C=C(C)CC(O)(C#N)[N+](=O)[O-] 422.4, C-H in methane (C) 438.0
  formed: C-C in ethane (CC) 376.5, C-H in C=CCC(O)(C#N)[N+](=O)[O-] 460.5

C=C(C)CC(O)([SiH3])C#N + hydrogen chloride (Cl) -> C=C(CCl)CC(O)([SiH3])C#N + hydrogen ([H][H]): ΔH 75.4 kJ/mol
  broken: C-H in C=C(C)CC(O)([SiH3])C#N 370.6, Cl-H in hydrogen chloride (Cl) 431.1
  formed: C-Cl in C=C(CCl)CC(O)([SiH3])C#N 290.9, H-H in hydrogen ([H][H]) 435.4